Calculated conformers of F[C@H]1CC[C@@H]2SCNC[C@H]2N1 (isolated molecules, atoms numbered as in the SMILES, hydrogens last, from a machine-learned potential, ±0.1 kcal/mol)

| conformer | shape | relative energy (kcal/mol) |
| --- | --- | --- |
| 1 | differs in other angles | 0.00 |
| 2 | F1 on C2 equatorial; S6 on C5 equatorial; C9 on C10 equatorial; C4 on C5 equatorial; N11 on C10 equatorial | 0.50 |
| 3 | differs in other angles | 1.21 |
| 4 | differs in other angles | 5.26 |
| 5 | differs in other angles | 5.76 |